Vibrations of C[S@@](=O)[C@@H]1CC[C@H](N)C1=O, C6H11NO2S (calculated, isolated molecules, harmonic)

Harmonic vibrations (cm^-1): 47, 69, 141, 168, 226, 232, 249, 273, 282, 348, 361, 380, 492, 578, 601, 635, 693, 705, 825, 873, 902, 945, 962, 965, 985, 1024, 1046, 1104, 1110, 1133, 1176, 1206, 1215, 1268, 1280, 1316, 1333, 1341, 1350, 1413, 1463, 1472, 1499, 1509, 1666, 1784, 3005, 3041, 3042, 3060, 3096, 3120, 3131, 3152, 3163, 3492, 3576
Zero-point energy: 108.0 kcal/mol
Entropy at 298.15 K (vibrations below 60 cm^-1 counted as 60): 423.4 J/(mol K)
Rotational constants (GHz): 1.955, 0.883, 0.706